Molecules relaxed and distorted: calculated positions (bohr); atoms in the order of the SMILES, hydrogens last

CC(=O)Oc1cc(S(C)(=O)=O)[nH]n1:

0.0741 hartree higher:
atom x y z
C1 -5.011 6.374 0.159
C2 -3.098 4.211 0.717
O3 -2.150 4.015 2.530
O4 -3.044 2.861 -1.447
C5 -1.364 0.859 -1.471
C6 -0.672 -0.814 0.383
C7 0.750 -2.451 -0.849
S8 2.666 -5.001 0.224
C9 5.114 -3.681 1.784
O10 3.619 -6.130 -2.068
O11 1.220 -6.508 1.907
N12 0.948 -1.709 -3.122
N13 -0.418 0.579 -3.682
H14 -5.378 7.543 2.002
H15 -4.331 7.618 -1.108
H16 -6.807 5.721 -0.366
H17 -1.198 -0.652 2.394
H18 6.313 -5.117 2.360
H19 6.268 -2.444 0.640
H20 4.436 -2.554 3.372
H21 1.933 -2.559 -4.531

Relaxed:
atom x y z
C1 -5.079 6.439 0.263
C2 -3.235 4.340 0.689
O3 -2.098 3.911 2.596
O4 -3.007 2.939 -1.468
C5 -1.370 0.945 -1.496
C6 -0.668 -0.737 0.435
C7 0.907 -2.404 -0.802
S8 2.632 -5.027 0.218
C9 5.200 -3.686 1.861
O10 3.577 -6.180 -2.046
O11 1.140 -6.416 1.985
N12 1.052 -1.662 -3.238
N13 -0.350 0.383 -3.714
H14 -5.345 7.471 2.012
H15 -4.357 7.691 -1.199
H16 -6.866 5.671 -0.401
H17 -1.202 -0.731 2.390
H18 6.345 -5.272 2.498
H19 6.265 -2.488 0.581
H20 4.480 -2.627 3.465
H21 1.978 -2.564 -4.631

CS[C@H]1C(=O)N[C@H]1C(C)C:

0.0721 hartree higher:
atom x y z
C1 -2.356 0.206 6.270
S2 -0.378 1.215 3.685
C3 -1.107 -0.908 1.354
C4 -3.612 -1.538 0.486
O5 -5.716 -1.808 1.306
N6 -2.673 -1.214 -1.894
C7 0.002 -1.186 -1.154
C8 1.498 1.122 -1.962
C9 4.204 0.922 -0.998
C10 1.452 1.359 -4.833
H11 -1.634 -1.534 7.095
H12 -2.285 1.701 7.677
H13 -4.287 -0.062 5.627
H14 -0.384 -3.189 2.555
H15 -3.530 -1.333 -3.586
H16 0.996 -2.894 -1.764
H17 0.596 2.789 -1.144
H18 5.287 2.589 -1.531
H19 5.138 -0.724 -1.820
H20 4.270 0.745 1.051
H21 -0.465 1.589 -5.544
H22 2.547 2.992 -5.443
H23 2.277 -0.317 -5.710

Relaxed:
atom x y z
C1 -2.356 0.206 6.270
S2 -0.378 1.215 3.685
C3 -0.940 -1.434 1.632
C4 -3.612 -1.538 0.486
O5 -5.716 -1.808 1.306
N6 -2.673 -1.214 -1.894
C7 0.002 -1.186 -1.154
C8 1.498 1.122 -1.962
C9 4.204 0.922 -0.998
C10 1.452 1.359 -4.833
H11 -1.634 -1.534 7.095
H12 -2.285 1.701 7.677
H13 -4.287 -0.062 5.627
H14 -0.384 -3.189 2.555
H15 -3.530 -1.333 -3.586
H16 0.996 -2.894 -1.764
H17 0.596 2.789 -1.144
H18 5.287 2.589 -1.531
H19 5.138 -0.724 -1.820
H20 4.270 0.745 1.051
H21 -0.465 1.589 -5.544
H22 2.547 2.992 -5.443
H23 2.277 -0.317 -5.710

CS[C@H]1C=CCC[C@H]1CO:

Relaxed:
atom x y z
C1 0.405 3.398 -3.307
S2 -1.457 0.631 -3.989
C3 -0.519 -1.615 -1.530
C4 2.240 -2.199 -1.728
C5 3.886 -1.874 0.157
C6 3.166 -0.851 2.700
C7 0.648 0.538 2.595
C8 -1.337 -1.007 1.188
C9 -3.905 0.275 1.351
O10 -5.824 -1.027 0.017
H11 2.356 2.862 -2.939
H12 -0.349 4.463 -1.721
H13 0.336 4.567 -4.995
H14 -1.585 -3.271 -2.152
H15 2.883 -2.928 -3.530
H16 5.842 -2.403 -0.137
H17 4.652 0.401 3.394
H18 3.054 -2.411 4.054
H19 -0.021 0.943 4.505
H20 0.911 2.355 1.654
H21 -1.499 -2.840 2.138
H22 -3.752 2.226 0.682
H23 -4.498 0.336 3.322
H24 -5.636 -0.568 -1.731

0.0089 hartree higher:
atom x y z
C1 0.405 3.398 -3.307
S2 -1.457 0.631 -3.989
C3 -0.519 -1.615 -1.530
C4 2.240 -2.199 -1.728
C5 3.886 -1.874 0.157
C6 3.166 -0.851 2.700
C7 0.648 0.538 2.595
C8 -1.350 -1.154 1.265
C9 -3.905 0.275 1.351
O10 -5.824 -1.027 0.017
H11 2.356 2.862 -2.939
H12 -0.349 4.463 -1.721
H13 0.336 4.567 -4.995
H14 -1.585 -3.271 -2.152
H15 2.883 -2.928 -3.530
H16 5.842 -2.403 -0.137
H17 4.652 0.401 3.394
H18 3.054 -2.411 4.054
H19 -0.021 0.943 4.505
H20 0.911 2.355 1.654
H21 -1.499 -2.840 2.138
H22 -3.752 2.226 0.682
H23 -4.498 0.336 3.322
H24 -5.636 -0.568 -1.731